**Computed proton affinity by substituent (isolated molecules, 298.15 K, ±0.02 eV)**

{"substituent": "nitro", "molecule": "CC(C)(C)c1nc([N+](=O)[O-])c[nH]1", "product": "CC(C)(C)c1[nH]cc([N+](=O)[O-])[nH+]1", "proton_affinity_ev": 9.489}
{"substituent": "cyano", "molecule": "CC(C)(C)c1nc(C#N)c[nH]1", "product": "CC(C)(C)c1[nH]cc(C#N)[nH+]1", "proton_affinity_ev": 9.545}
{"substituent": "trifluoromethyl", "molecule": "CC(C)(C)c1nc(C(F)(F)F)c[nH]1", "product": "CC(C)(C)c1[nH]cc(C(F)(F)F)[nH+]1", "proton_affinity_ev": 9.682}
{"substituent": "fluoro", "molecule": "CC(C)(C)c1nc(F)c[nH]1", "product": "CC(C)(C)c1[nH]cc(F)[nH+]1", "proton_affinity_ev": 9.727}
{"substituent": "methylsulfonyl", "molecule": "CC(C)(C)c1nc(S(C)(=O)=O)c[nH]1", "product": "CC(C)(C)c1[nH]cc(S(C)(=O)=O)[nH+]1", "proton_affinity_ev": 9.733}
{"substituent": "chloro", "molecule": "CC(C)(C)c1nc(Cl)c[nH]1", "product": "CC(C)(C)c1[nH]cc(Cl)[nH+]1", "proton_affinity_ev": 9.885}
{"substituent": "formyl", "molecule": "CC(C)(C)c1nc(C=O)c[nH]1", "product": "CC(C)(C)c1[nH]cc(C=O)[nH+]1", "proton_affinity_ev": 9.899}
{"substituent": "bromo", "molecule": "CC(C)(C)c1nc(Br)c[nH]1", "product": "CC(C)(C)c1[nH]cc(Br)[nH+]1", "proton_affinity_ev": 9.923}
{"substituent": "carboxy", "molecule": "CC(C)(C)c1nc(C(=O)O)c[nH]1", "product": "CC(C)(C)c1[nH]cc(C(=O)O)[nH+]1", "proton_affinity_ev": 9.938}
{"substituent": "carbamoyl", "molecule": "CC(C)(C)c1nc(C(N)=O)c[nH]1", "product": "CC(C)(C)c1[nH]cc(C(N)=O)[nH+]1", "proton_affinity_ev": 9.960}
{"substituent": "hydroxy", "molecule": "CC(C)(C)c1nc(O)c[nH]1", "product": "CC(C)(C)c1[nH]cc(O)[nH+]1", "proton_affinity_ev": 9.988}
{"substituent": "acetyl", "molecule": "CC(=O)c1c[nH]c(C(C)(C)C)n1", "product": "CC(=O)c1c[nH]c(C(C)(C)C)[nH+]1", "proton_affinity_ev": 10.049}
{"substituent": "mercapto", "molecule": "CC(C)(C)c1nc(S)c[nH]1", "product": "CC(C)(C)c1[nH]cc(S)[nH+]1", "proton_affinity_ev": 10.086}
{"substituent": "ethynyl", "molecule": "C#Cc1c[nH]c(C(C)(C)C)n1", "product": "C#Cc1c[nH]c(C(C)(C)C)[nH+]1", "proton_affinity_ev": 10.088}
{"substituent": "acetoxy", "molecule": "CC(=O)Oc1c[nH]c(C(C)(C)C)n1", "product": "CC(=O)Oc1c[nH]c(C(C)(C)C)[nH+]1", "proton_affinity_ev": 10.106}
{"substituent": "methoxycarbonyl", "molecule": "COC(=O)c1c[nH]c(C(C)(C)C)n1", "product": "COC(=O)c1c[nH]c(C(C)(C)C)[nH+]1", "proton_affinity_ev": 10.136}
{"substituent": "methylthio", "molecule": "CSc1c[nH]c(C(C)(C)C)n1", "product": "CSc1c[nH]c(C(C)(C)C)[nH+]1", "proton_affinity_ev": 10.147}
{"substituent": "H", "molecule": "CC(C)(C)c1ncc[nH]1", "product": "CC(C)(C)c1[nH]cc[nH+]1", "proton_affinity_ev": 10.169}
{"substituent": "vinyl", "molecule": "C=Cc1c[nH]c(C(C)(C)C)n1", "product": "C=Cc1c[nH]c(C(C)(C)C)[nH+]1", "proton_affinity_ev": 10.202}
{"substituent": "amino", "molecule": "CC(C)(C)c1nc(N)c[nH]1", "product": "CC(C)(C)c1[nH]cc(N)[nH+]1", "proton_affinity_ev": 10.210}
{"substituent": "methoxy", "molecule": "COc1c[nH]c(C(C)(C)C)n1", "product": "COc1c[nH]c(C(C)(C)C)[nH+]1", "proton_affinity_ev": 10.213}
{"substituent": "acetamido", "molecule": "CC(=O)Nc1c[nH]c(C(C)(C)C)n1", "product": "CC(=O)Nc1c[nH]c(C(C)(C)C)[nH+]1", "proton_affinity_ev": 10.237}
{"substituent": "phenyl", "molecule": "CC(C)(C)c1nc(-c2ccccc2)c[nH]1", "product": "CC(C)(C)c1[nH]cc(-c2ccccc2)[nH+]1", "proton_affinity_ev": 10.251}
{"substituent": "hydroxymethyl", "molecule": "CC(C)(C)c1nc(CO)c[nH]1", "product": "CC(C)(C)c1[nH]cc(CO)[nH+]1", "proton_affinity_ev": 10.263}
{"substituent": "cyclopropyl", "molecule": "CC(C)(C)c1nc(C2CC2)c[nH]1", "product": "CC(C)(C)c1[nH]cc(C2CC2)[nH+]1", "proton_affinity_ev": 10.297}
{"substituent": "dimethylamino", "molecule": "CN(C)c1c[nH]c(C(C)(C)C)n1", "product": "CN(C)c1c[nH]c(C(C)(C)C)[nH+]1", "proton_affinity_ev": 10.302}
{"substituent": "methyl", "molecule": "Cc1c[nH]c(C(C)(C)C)n1", "product": "Cc1c[nH]c(C(C)(C)C)[nH+]1", "proton_affinity_ev": 10.305}
{"substituent": "ethyl", "molecule": "CCc1c[nH]c(C(C)(C)C)n1", "product": "CCc1c[nH]c(C(C)(C)C)[nH+]1", "proton_affinity_ev": 10.317}
{"substituent": "isopropyl", "molecule": "CC(C)c1c[nH]c(C(C)(C)C)n1", "product": "CC(C)c1c[nH]c(C(C)(C)C)[nH+]1", "proton_affinity_ev": 10.330}
{"substituent": "tert-butyl", "molecule": "CC(C)(C)c1c[nH]c(C(C)(C)C)n1", "product": "CC(C)(C)c1c[nH]c(C(C)(C)C)[nH+]1", "proton_affinity_ev": 10.345}
{"substituent": "benzyl", "molecule": "CC(C)(C)c1nc(Cc2ccccc2)c[nH]1", "product": "CC(C)(C)c1[nH]cc(Cc2ccccc2)[nH+]1", "proton_affinity_ev": 10.389}
{"substituent": "aminomethyl", "molecule": "CC(C)(C)c1nc(CN)c[nH]1", "product": "CC(C)(C)c1[nH]cc(CN)[nH+]1", "proton_affinity_ev": 10.443}